**Calculated bonds broken and formed (gas phase, 298.15 K, bond dissociation enthalpies in kJ/mol, ±3 kJ/mol)**

O=C(O)CCC(O)(O)c1ccc([N+](=O)[O-])cc1 + O → O=[N+]([O-])c1ccc(C(O)(O)CCO)cc1 + O=CO
Broken: C-C in O=C(O)CCC(O)(O)c1ccc([N+](=O)[O-])cc1 400.0, O-H in O 496.4
Formed: C-O in O=[N+]([O-])c1ccc(C(O)(O)CCO)cc1 406.8, C-H in O=CO 411.6
ΔH = 896.4 - 818.4 = 78.0 kJ/mol